Computed enthalpies of homolysis (isolated molecules, 298.15 K, some bonds left out, ±0.02 eV)

BrC1CCCCO1:

| bond | radicals formed | enthalpy of homolysis (eV) |
| --- | --- | --- |
| C-Br | [Br] + [CH]1CCCCO1 | 3.088 |
| C-H | BrC1CCC[CH]O1 + [H] | 4.243 |
| C-H | Br[C]1CCCCO1 + [H] | 4.252 |
| C-H | BrC1C[CH]CCO1 + [H] | 4.331 |
| C-H | BrC1CC[CH]CO1 + [H] | 4.343 |

CN(C)C1CCOCS1:

| bond | radicals formed | enthalpy of homolysis (eV) |
| --- | --- | --- |
| C-N | C[N]C + [CH]1CCOCS1 | 3.215 |
| C-N | [CH3] + C[N]C1CCOCS1 | 3.343 |
| C-H | CN(C)[C]1CCOCS1 + [H] | 3.931 |
| C-H | [CH2]N(C)C1CCOCS1 + [H] | 4.038 |
| C-H | CN(C)C1CCO[CH]S1 + [H] | 4.101 |
| C-H | CN(C)C1[CH]COCS1 + [H] | 4.322 |

CCc1nc(S)cs1:

| bond | radicals formed | enthalpy of homolysis (eV) |
| --- | --- | --- |
| C-C | [CH3] + [CH2]c1nc(S)cs1 | 3.304 |
| S-H | CCc1nc([S])cs1 + [H] | 3.453 |
| C-H | C[CH]c1nc(S)cs1 + [H] | 3.678 |
| C-S | CCc1n[c]cs1 + [SH] | 3.875 |
| C-H | [CH2]Cc1nc(S)cs1 + [H] | 4.436 |
| C-H | CCc1nc(S)[c]s1 + [H] | 5.172 |

C=CNC(N)C=C:

| bond | radicals formed | enthalpy of homolysis (eV) |
| --- | --- | --- |
| C-N | C=C[NH] + C=C[CH]N | 2.317 |
| C-N | C=C[CH]NC=C + [NH2] | 2.929 |
| C-H | C=CN[C](N)C=C + [H] | 3.368 |
| N-H | C=C[N]C(N)C=C + [H] | 3.742 |
| C-C | C=CN[CH]N + [CH]=C | 4.004 |
| C-N | [CH]=C + C=CC([NH])N | 4.364 |
| N-H | C=CNC([NH])C=C + [H] | 4.407 |
| C-H | C=[C]NC(N)C=C + [H] | 4.645 |
| C-H | C=[C]C(N)NC=C + [H] | 4.775 |
| C-H | [CH]=CC(N)NC=C + [H] | 4.842 |
| C-H | [CH]=CNC(N)C=C + [H] | 4.936 |